# Conformers, calculated (gas phase, atoms numbered as in the SMILES, hydrogens last, ±0.4 kJ/mol)

## CC(=O)c1c[nH]c(N)n1

{"conformer": "1", "shape": "C1-C2-C4-C5 178°; N6-C7-N8-H15 56°", "relative_energy_kj_per_mol": 0.00}
{"conformer": "2", "shape": "C1-C2-C4-C5 1°; N6-C7-N8-H15 -179°", "relative_energy_kj_per_mol": 14.71}

## CSC[Si](C)(C)C1CCC1

{"conformer": "1", "shape": "C1-S2-C3-Si4 179°; S2-C3-Si4-C5 179°; C3-Si4-C7-C8 -168°", "relative_energy_kj_per_mol": 0.00}
{"conformer": "2", "shape": "C1-S2-C3-Si4 -180°; S2-C3-Si4-C5 61°; C3-Si4-C7-C8 -170°", "relative_energy_kj_per_mol": 0.33}
{"conformer": "3", "shape": "C1-S2-C3-Si4 -178°; S2-C3-Si4-C5 -45°; C3-Si4-C7-C8 -55°", "relative_energy_kj_per_mol": 0.38}
{"conformer": "4", "shape": "C1-S2-C3-Si4 -180°; S2-C3-Si4-C5 61°; C3-Si4-C7-C8 -53°", "relative_energy_kj_per_mol": 1.37}
{"conformer": "5", "shape": "C1-S2-C3-Si4 -179°; S2-C3-Si4-C5 -58°; C3-Si4-C7-C8 -180°", "relative_energy_kj_per_mol": 1.46}

## CC(C)C[C@@H](N)S

{"conformer": "1", "shape": "C1-C2-C4-C5 -57°; C2-C4-C5-N6 177°; C4-C5-N6-H18 -177°; C4-C5-S7-H20 -179°", "relative_energy_kj_per_mol": 0.00}
{"conformer": "2", "shape": "C1-C2-C4-C5 -178°; C2-C4-C5-N6 56°; C4-C5-N6-H18 176°; C4-C5-S7-H20 -54°", "relative_energy_kj_per_mol": 0.23}
{"conformer": "3", "shape": "C1-C2-C4-C5 -58°; C2-C4-C5-N6 175°; C4-C5-N6-H18 176°; C4-C5-S7-H20 -53°", "relative_energy_kj_per_mol": 0.78}
{"conformer": "4", "shape": "C1-C2-C4-C5 58°; C2-C4-C5-N6 59°; C4-C5-N6-H18 176°; C4-C5-S7-H20 -64°", "relative_energy_kj_per_mol": 4.41}
{"conformer": "5", "shape": "C1-C2-C4-C5 -84°; C2-C4-C5-N6 63°; C4-C5-N6-H18 176°; C4-C5-S7-H20 -56°", "relative_energy_kj_per_mol": 7.67}

## CC(=O)CCC(=O)/N=C/c1ccc([N+](=O)[O-])cc1

{"conformer": "1", "shape": "C1-C2-C4-C5 -175°; C2-C4-C5-C6 60°; C4-C5-C6-O7 34°; C5-C6-N8-C9 116°; N8-C9-C10-C11 178°", "relative_energy_kj_per_mol": 0.00}
{"conformer": "2", "shape": "C1-C2-C4-C5 -170°; C2-C4-C5-C6 -60°; C4-C5-C6-O7 151°; C5-C6-N8-C9 128°; N8-C9-C10-C11 -5°", "relative_energy_kj_per_mol": 6.75}

## CC(=O)CCC(=O)/N=C\c1ccc([N+](=O)[O-])cc1

{"conformer": "1", "shape": "C1-C2-C4-C5 153°; C2-C4-C5-C6 -65°; C4-C5-C6-O7 0°; C5-C6-N8-C9 -107°; N8-C9-C10-C11 12°", "relative_energy_kj_per_mol": 0.00}
{"conformer": "2", "shape": "C1-C2-C4-C5 -151°; C2-C4-C5-C6 65°; C4-C5-C6-O7 1°; C5-C6-N8-C9 109°; N8-C9-C10-C11 167°", "relative_energy_kj_per_mol": 0.07}
{"conformer": "3", "shape": "C1-C2-C4-C5 153°; C2-C4-C5-C6 -69°; C4-C5-C6-O7 0°; C5-C6-N8-C9 88°; N8-C9-C10-C11 -153°", "relative_energy_kj_per_mol": 11.09}

## CO/C=C\N(C)Cc1cccs1

{"conformer": "1", "shape": "C1-O2-C3-C4 160°; C3-C4-N5-C6 -159°; C4-N5-C7-C8 -77°; N5-C7-C8-C9 -97°", "relative_energy_kj_per_mol": 0.00}
{"conformer": "2", "shape": "C1-O2-C3-C4 161°; C3-C4-N5-C6 169°; C4-N5-C7-C8 69°; N5-C7-C8-C9 -86°", "relative_energy_kj_per_mol": 4.42}
{"conformer": "3", "shape": "C1-O2-C3-C4 146°; C3-C4-N5-C6 -14°; C4-N5-C7-C8 81°; N5-C7-C8-C9 112°", "relative_energy_kj_per_mol": 5.29}
{"conformer": "4", "shape": "C1-O2-C3-C4 159°; C3-C4-N5-C6 -159°; C4-N5-C7-C8 162°; N5-C7-C8-C9 131°", "relative_energy_kj_per_mol": 6.20}
{"conformer": "5", "shape": "C1-O2-C3-C4 133°; C3-C4-N5-C6 176°; C4-N5-C7-C8 -97°; N5-C7-C8-C9 8°", "relative_energy_kj_per_mol": 14.11}